Calculated geometry and vibrations (gas phase, Å, at the energy minimum):

C#CC[C@H]1CC(=O)NC1=O, C7H7NO2:

Frequencies (harmonic, cm-1): 28, 72, 135, 146, 240, 324, 336, 397, 518, 555, 584, 607, 637, 651, 664, 668, 759, 792, 889, 903, 930, 990, 1056, 1104, 1194, 1201, 1233, 1276, 1314, 1339, 1357, 1377, 1387, 1467, 1479, 1804, 1848, 2178, 3058, 3078, 3080, 3107, 3136, 3461, 3627
Zero-point energy: 341 kJ/mol
Entropy at 298.15 K (vibrations below 60 cm^-1 counted as 60): 395.3 J/(mol K)
Rotational constants (GHz): 1.833, 1.187, 0.957

17
C#CC[C@H]1CC(=O)NC1=O C7H7NO2
C 0.59 1.28 -1.37
C 1.17 0.01 -0.77
H -2.88 -1.96 -1.16
C -1.17 -1.56 0.26
H 1.55 0.16 1.37
C -2.07 -1.76 -0.50
N -0.17 1.89 -0.38
C 0.71 0.00 0.70
H -0.69 2.74 -0.54
H -0.40 -1.11 2.16
C -0.19 1.23 0.83
O -0.80 1.56 1.81
H 2.25 0.02 -0.89
H 0.65 -2.10 1.16
C -0.04 -1.26 1.14
O 0.73 1.70 -2.48
H 0.77 -0.83 -1.33

C=C(C)[C@H]1C(=O)NC(=O)[C@H]1CC(=O)O, C9H11NO4:

Frequencies (harmonic, cm-1): 40, 53, 69, 89, 122, 139, 166, 194, 222, 240, 314, 340, 391, 441, 472, 509, 515, 586, 620, 631, 643, 654, 664, 706, 736, 765, 821, 882, 911, 931, 935, 963, 987, 1031, 1068, 1075, 1156, 1176, 1182, 1220, 1237, 1280, 1301, 1307, 1330, 1351, 1368, 1378, 1420, 1441, 1457, 1465, 1493, 1504, 1703, 1800, 1813, 1842, 3026, 3053, 3069, 3085, 3119, 3120, 3133, 3146, 3239, 3623, 3770
Zero-point energy: 518 kJ/mol
Entropy at 298.15 K (vibrations below 60 cm^-1 counted as 60): 483.4 J/(mol K)
Rotational constants (GHz): 0.985, 0.570, 0.452

25
C=C(C)[C@H]1C(=O)NC(=O)[C@H]1CC(=O)O C9H11NO4
C 2.11 0.51 -0.53
C -2.36 -0.31 -0.15
H -2.44 -1.38 -0.19
H 1.63 -1.48 -0.12
O 0.09 0.24 -3.35
H -1.00 2.21 -1.51
H -1.99 2.27 -0.05
H -0.86 -2.07 3.54
H 0.23 0.57 1.66
C 0.04 -1.50 2.01
C 0.81 -0.33 1.47
C 0.56 0.18 -2.24
C -1.11 1.81 -0.50
H -0.38 -1.49 -1.26
H -3.21 0.25 0.21
C -0.05 -0.48 -1.00
O -0.15 -2.54 1.43
H 1.74 -0.24 2.03
H -0.23 2.13 0.07
O -0.40 -1.27 3.26
C 1.12 -0.52 -0.00
C -1.24 0.32 -0.53
N 1.76 0.76 -1.85
O 3.04 1.01 0.05
H 2.31 1.34 -2.46

C=C(C)[C@H]1C(=O)NC(=O)[C@@H]1CC(=O)O, C9H11NO4:

Frequencies (harmonic, cm-1): 30, 46, 59, 93, 116, 143, 151, 181, 211, 235, 299, 341, 408, 451, 478, 504, 524, 564, 612, 632, 633, 660, 661, 696, 735, 770, 834, 849, 904, 925, 936, 977, 1011, 1050, 1063, 1074, 1128, 1170, 1194, 1220, 1258, 1268, 1315, 1326, 1342, 1346, 1374, 1383, 1420, 1432, 1456, 1459, 1492, 1505, 1705, 1800, 1812, 1844, 3032, 3054, 3068, 3081, 3094, 3112, 3135, 3144, 3234, 3627, 3769
Zero-point energy: 517 kJ/mol
Entropy at 298.15 K (vibrations below 60 cm^-1 counted as 60): 486.6 J/(mol K)
Rotational constants (GHz): 0.960, 0.563, 0.454

25
C=C(C)[C@H]1C(=O)NC(=O)[C@@H]1CC(=O)O C9H11NO4
N 0.91 1.15 -1.86
H 0.40 -1.28 -0.30
C -0.21 -0.40 -0.50
C 0.13 0.02 -1.92
H -0.56 1.42 0.63
O 2.91 -0.68 2.53
C 1.01 0.42 1.64
H -3.68 -0.07 -0.56
H 3.72 -1.14 2.28
H 0.38 -0.19 2.29
H -2.50 1.24 -0.46
C 1.15 1.61 -0.57
C 2.29 -0.33 1.38
C -2.01 -1.87 0.33
H -1.26 -2.57 0.68
H -3.05 -2.12 0.50
H -2.61 0.27 -1.92
C -2.67 0.22 -0.84
H 1.27 1.32 2.20
C 0.29 0.78 0.36
O 2.73 -0.61 0.30
H 1.35 1.56 -2.67
O 1.87 2.52 -0.27
C -1.66 -0.75 -0.30
O -0.21 -0.53 -2.94